## Calculated enthalpies of homolysis (gas phase, 298.15 K, ±0.5 kcal/mol)

### COC(=O)CP(C)C

bond: radicals formed, enthalpy of homolysis (kcal/mol)
C-O: C[O] + CP(C)C[C]=O, 100.2
C-H: [CH2]OC(=O)CP(C)C + [H], 99.2
C-H: [CH2]P(C)CC(=O)OC + [H], 98.2
C-H: COC(=O)[CH]P(C)C + [H], 91.2
C-C: CO[C]=O + [CH2]P(C)C, 90.0
C-O: [CH3] + CP(C)CC([O])=O, 87.0
C-P: COC(=O)C[P]C + [CH3], 75.8
C-P: [CH2]C(=O)OC + C[P]C, 70.8

### Sc1nccc(Br)n1

C-H: Sc1nc[c]c(Br)n1 + [H], 116.4
C-H: Sc1n[c]cc(Br)n1 + [H], 107.6
S-H: [S]c1nccc(Br)n1 + [H], 89.8
C-S: [SH] + Brc1ccn[c]n1, 87.7
C-Br: Sc1n[c]ccn1 + [Br], 76.8

### FCC=COCCCl

C-H: FC[C]=COCCCl + [H], 111.7
C-H: FCC=[C]OCCCl + [H], 110.3
C-C: [CH2]F + [CH]=COCCCl, 104.1
C-O: [CH]=CCF + [O]CCCl, 101.5
C-H: FCC=COC[CH]Cl + [H], 98.6
C-F: [F] + [CH2]C=COCCCl, 97.6
C-H: FCC=CO[CH]CCl + [H], 95.7
C-C: [CH2]OC=CCF + [CH2]Cl, 87.0
C-H: F[CH]C=COCCCl + [H], 86.2
C-Cl: [CH2]COC=CCF + [Cl], 84.3
C-O: [O]C=CCF + [CH2]CCl, 63.7

### C=C(C)CC(O)O

C-H: [CH]=C(C)CC(O)O + [H], 112.1
O-H: C=C(C)CC([O])O + [H], 106.4
C-C: C=[C]C + [CH2]C(O)O, 100.6
C-C: C=[C]CC(O)O + [CH3], 100.1
C-O: C=C(C)C[CH]O + [OH], 99.3
C-H: C=C(C)C[C](O)O + [H], 95.2
C-H: C=C(C)[CH]C(O)O + [H], 89.8
C-H: [CH2]C(=C)CC(O)O + [H], 88.9
C-C: [CH2]C(=C)C + O[CH]O, 79.0

### CC(=O)CNC(C)=O

N-H: CC(=O)C[N]C(C)=O + [H], 108.8
C-H: [CH2]C(=O)NCC(C)=O + [H], 98.5
C-N: CC(=O)C[NH] + C[C]=O, 97.5
C-H: [CH2]C(=O)CNC(C)=O + [H], 96.3
C-N: [CH2]C(C)=O + CC([NH])=O, 91.5
C-C: CC(=O)CN[C]=O + [CH3], 89.2
C-C: [CH3] + CC(=O)NC[C]=O, 87.4
C-H: CC(=O)[CH]NC(C)=O + [H], 81.3
C-C: C[C]=O + [CH2]NC(C)=O, 78.7

### OCCCC=NO

O-H: [O]CCCC=NO + [H], 106.5
C-H: OCCC[C]=NO + [H], 105.4
C-H: OC[CH]CC=NO + [H], 100.3
C-C: [CH2]CCO + [CH]=NO, 99.2
C-O: [OH] + [CH2]CCC=NO, 96.2
C-H: O[CH]CCC=NO + [H], 95.6
C-C: [CH2]O + [CH2]CC=NO, 88.9
C-H: OCC[CH]C=NO + [H], 86.3
O-H: [O]N=CCCCO + [H], 84.7
C-C: [CH2]CO + [CH2]C=NO, 77.3
N-O: [N]=CCCCO + [OH], 63.0